Computed electron affinities of radicals (isolated molecules, 298.15 K, ±0.02 eV)

radical: anion; electron affinity (eV)
C=C(C)[C]1CCC1=O: C=C(C)[C-]1CCC1=O; 1.898
C=C(C)C1C[CH]C1=O: C=C(C)C1C[CH-]C1=O; 2.007